Distorted molecules, computed forces (eV/Å, ±0.009) and positions (Å). Atoms in the order of the SMILES, hydrogens last

N#C[C@@](N)(Cc1ccccc1)[C@@H]1CO1:

Energy above the relaxed shape: 0.31 eV

26
forces, positions
N 0.92 -1.13 -0.25 2.78 -1.12 -0.79
C -1.04 1.45 0.04 2.05 -0.28 -0.52
C 0.23 -0.57 -0.46 1.10 0.84 -0.24
N -0.30 -0.40 0.17 0.31 1.22 -1.40
C 0.22 0.75 -0.31 0.20 0.39 0.93
C 0.63 -0.70 -0.21 -0.71 -0.75 0.63
C 0.55 -0.07 -0.28 -0.27 -2.06 0.80
C 1.92 -2.27 1.37 -1.09 -3.13 0.43
C -1.81 1.25 -1.01 -2.35 -2.93 -0.02
C 0.56 0.26 -0.02 -2.81 -1.62 -0.21
C -1.78 -0.27 -0.05 -1.95 -0.55 0.10
C 0.72 -1.62 0.77 1.93 2.04 0.18
C -0.88 2.64 0.51 1.46 3.36 0.01
O 0.73 -0.55 -0.74 2.45 2.86 -0.85
H -0.04 -0.01 0.20 -0.22 0.43 -1.75
H 0.34 0.19 -0.08 0.90 1.52 -2.16
H 0.34 -0.25 0.48 0.84 0.18 1.76
H -0.45 0.50 0.22 -0.37 1.26 1.18
H -0.30 -0.02 0.12 0.75 -2.25 1.12
H -0.39 1.63 -0.39 -0.73 -4.19 0.61
H -0.05 -0.45 0.08 -3.00 -3.73 -0.31
H 0.45 -0.07 0.26 -3.81 -1.43 -0.62
H 0.07 0.20 -0.18 -2.34 0.46 0.01
H -0.14 -0.03 -0.14 2.64 1.83 0.98
H -0.43 -0.53 -0.32 1.83 4.16 0.67
H -0.06 0.08 0.21 0.51 3.52 -0.48

COc1ccc(C(=O)CC(=O)CCl)cc1:

Energy above the relaxed shape: 4.94 eV

26
forces, positions
C -2.48 -0.39 4.60 -1.07 -2.22 -4.19
O -0.62 -2.63 -9.34 -0.44 -0.98 -3.86
C 1.66 0.63 10.38 -0.43 -0.48 -2.77
C -3.16 -3.51 -2.82 0.35 0.74 -2.53
C 3.33 4.89 5.64 0.34 1.20 -1.32
C -1.30 0.78 -1.42 0.05 0.51 -0.09
C 0.54 1.39 0.95 0.21 1.19 1.22
O -1.30 -2.76 -1.40 0.76 2.30 1.46
C 12.57 1.96 2.07 -0.37 0.39 2.41
C -3.99 0.81 1.50 0.09 1.10 3.75
O 4.41 -1.66 -3.14 -0.83 1.53 4.57
C -7.30 7.62 3.93 1.65 1.28 3.97
Cl 5.67 -6.72 -3.20 2.59 0.17 3.51
C 1.76 1.17 -3.57 -0.63 -0.71 -0.25
C 0.98 4.92 0.20 -0.78 -1.29 -1.57
H 2.05 0.44 -0.58 -2.17 -2.25 -3.76
H 0.00 0.02 -0.74 -0.56 -2.99 -3.59
H 0.81 0.32 -1.92 -1.22 -2.45 -5.19
H 0.74 1.18 -1.17 0.65 1.21 -3.40
H -1.45 -2.83 -0.65 0.88 2.29 -1.11
H -10.38 -1.57 -0.69 -1.25 0.22 2.30
H -0.53 0.74 -0.11 0.19 -0.59 2.43
H -0.23 -0.55 0.44 1.75 1.53 5.03
H 0.23 -0.23 -0.86 1.81 2.29 3.60
H -0.86 -1.73 2.08 -0.85 -1.26 0.58
H -1.14 -2.29 -0.20 -1.19 -2.21 -1.69